Conformers, calculated (gas phase, atoms numbered as in the SMILES, hydrogens last, ±0.004 eV)

O=C[C@@H](C[N+](=O)[O-])C(=O)O

conformer: shape | energy above the lowest (eV)
1: O1-C2-C3-C4 34°; C2-C3-C4-N5 69°; C3-C4-N5-O6 -7°; C2-C3-C8-O9 30°; C3-C8-O10-H15 180° | 0.000
2: O1-C2-C3-C4 5°; C2-C3-C4-N5 -169°; C3-C4-N5-O6 16°; C2-C3-C8-O9 -113°; C3-C8-O10-H15 -179° | 0.014

O=C[C@@H](C[N+](=O)[O-])C(F)(F)F

1: O1-C2-C3-C4 0°; C2-C3-C4-N5 -70°; C3-C4-N5-O6 161°; C2-C3-C8-F9 56° | 0.000
2: O1-C2-C3-C4 16°; C2-C3-C4-N5 -154°; C3-C4-N5-O6 35°; C2-C3-C8-F9 -58° | 0.014
3: O1-C2-C3-C4 62°; C2-C3-C4-N5 59°; C3-C4-N5-O6 -30°; C2-C3-C8-F9 53° | 0.072
4: O1-C2-C3-C4 152°; C2-C3-C4-N5 -67°; C3-C4-N5-O6 30°; C2-C3-C8-F9 58° | 0.110
5: O1-C2-C3-C4 -139°; C2-C3-C4-N5 60°; C3-C4-N5-O6 132°; C2-C3-C8-F9 -62° | 0.163

O=C[C@@H](C[N+](=O)[O-])Oc1ccccc1

1: O1-C2-C3-C4 66°; C2-C3-C4-N5 65°; C3-C4-N5-O6 145°; C2-C3-O8-C9 69°; C3-O8-C9-C10 3° | 0.000
2: O1-C2-C3-C4 34°; C2-C3-C4-N5 -170°; C3-C4-N5-O6 -143°; C2-C3-O8-C9 94°; C3-O8-C9-C10 -130° | 0.043
3: O1-C2-C3-C4 29°; C2-C3-C4-N5 -173°; C3-C4-N5-O6 -124°; C2-C3-O8-C9 129°; C3-O8-C9-C10 -58° | 0.084

O=C[C@@H](C[SiH3])C(=O)O

1: O1-C2-C3-C4 -4°; C2-C3-C4-Si5 -77°; C2-C3-C6-O7 -122°; C3-C6-O8-H16 -179° | 0.000
2: O1-C2-C3-C4 105°; C2-C3-C4-Si5 -175°; C2-C3-C6-O7 -58°; C3-C6-O8-H16 180° | 0.007
3: O1-C2-C3-C4 17°; C2-C3-C4-Si5 -174°; C2-C3-C6-O7 -30°; C3-C6-O8-H16 176° | 0.021
4: O1-C2-C3-C4 15°; C2-C3-C4-Si5 71°; C2-C3-C6-O7 -15°; C3-C6-O8-H16 177° | 0.023
5: O1-C2-C3-C4 1°; C2-C3-C4-Si5 -75°; C2-C3-C6-O7 -15°; C3-C6-O8-H16 178° | 0.032

O=C[C@@H](C[SiH3])[C@H]1CO1

1: O1-C2-C3-C4 -121°; C2-C3-C4-Si5 -176°; C2-C3-C6-C7 93° | 0.000
2: O1-C2-C3-C4 -11°; C2-C3-C4-Si5 -74°; C2-C3-C6-C7 87° | 0.028
3: O1-C2-C3-C4 -19°; C2-C3-C4-Si5 -73°; C2-C3-C6-C7 -38° | 0.039
4: O1-C2-C3-C4 -10°; C2-C3-C4-Si5 -169°; C2-C3-C6-C7 -41° | 0.051
5: O1-C2-C3-C4 -130°; C2-C3-C4-Si5 64°; C2-C3-C6-C7 99° | 0.055

O=C[C@@H](C[SiH3])CCl

1: O1-C2-C3-C4 14°; C2-C3-C4-Si5 -171°; C2-C3-C6-Cl7 -66° | 0.000
2: O1-C2-C3-C4 -130°; C2-C3-C4-Si5 66°; C2-C3-C6-Cl7 175° | 0.012
3: O1-C2-C3-C4 -121°; C2-C3-C4-Si5 -71°; C2-C3-C6-Cl7 171° | 0.017
4: O1-C2-C3-C4 -12°; C2-C3-C4-Si5 -73°; C2-C3-C6-Cl7 61° | 0.032
5: O1-C2-C3-C4 5°; C2-C3-C4-Si5 -163°; C2-C3-C6-Cl7 65° | 0.040